Calculated positions (Å), relaxed molecules. Atoms in no particular order

19
C9H8FN
C 1.170 -1.875 -0.851
N 2.334 -0.220 -2.529
H 0.194 -2.154 -1.246
C 0.055 -0.092 0.502
C 0.483 1.204 0.217
H 2.012 -0.921 0.866
C 1.027 -1.240 0.527
H -2.496 2.819 0.297
H -0.088 3.247 -0.080
F 1.934 -3.020 -0.757
C -1.304 -0.324 0.716
C -0.432 2.247 0.144
H -3.269 0.526 0.816
C 1.822 -0.962 -1.806
H 0.674 -2.026 1.194
C -1.785 2.007 0.356
H 1.533 1.394 0.044
C -2.220 0.719 0.645
H -1.645 -1.325 0.947

Bonds of each atom but hydrogen, with their lengths:
C1: H3 1.089, C7 1.524, F10 1.380, C14 1.473
N2: C14 1.156
C4: C5 1.394, C7 1.504, C11 1.395
C5: C4 1.394, C12 1.389, H17 1.081
C7: C1 1.524, C4 1.504, H6 1.089, H15 1.090
F10: C1 1.380
C11: C4 1.395, C18 1.390, H19 1.082
C12: C5 1.389, H9 1.081, C16 1.390
C14: C1 1.473, N2 1.156
C16: H8 1.081, C12 1.390, C18 1.390
C18: C11 1.390, H13 1.080, C16 1.390

Triple bond: N2#C14
Aromatic bonds: C4:C5, C4:C11, C5:C12, C11:C18, C12:C16, C16:C18

SMILES: N#C[C@@H](F)Cc1ccccc1

Atoms in the order of the SMILES: N2, C14, C1, F10, C7, C4, C11, C18, C16, C12, C5

24
C8H14O2
H -2.241 -1.026 2.570
H 0.628 1.093 -2.364
H -3.298 -0.454 1.284
H -0.625 2.825 0.485
H 2.332 -0.644 -2.183
O -1.605 1.058 0.080
H 0.051 -0.206 -1.301
C -0.661 2.034 -0.267
H 2.914 0.831 -1.426
C 0.794 0.588 -1.407
C -1.409 0.544 1.383
H -0.356 0.299 1.539
H -1.066 -3.476 -0.654
H -0.997 2.428 -1.229
C -1.405 -2.686 -0.032
C -1.806 -1.793 0.671
H 2.339 -0.079 0.827
C -2.264 -0.702 1.529
O 0.636 1.534 -0.351
H 1.700 -1.545 0.087
H 3.425 -1.186 -0.011
C 2.431 -0.744 -0.030
H -1.710 1.291 2.125
C 2.191 0.018 -1.326

Bonds of each atom but hydrogen, with their lengths:
O6: C8 1.401, C11 1.414
C8: H4 1.092, O6 1.401, H14 1.093, O19 1.393
C10: H2 1.095, H7 1.093, O19 1.427, C24 1.511
C11: O6 1.414, H12 1.092, C18 1.518, H23 1.095
C15: H13 1.061, C16 1.205
C16: C15 1.205, C18 1.462
C18: H1 1.090, H3 1.091, C11 1.518, C16 1.462
O19: C8 1.393, C10 1.427
C22: H17 1.089, H20 1.091, H21 1.088, C24 1.522
C24: H5 1.092, H9 1.093, C10 1.511, C22 1.522

Triple bond: C15#C16

SMILES: C#CCCOCOCCC

Atoms in the order of the SMILES: C15, C16, C18, C11, O6, C8, O19, C10, C24, C22